Effects of one substituent, computed (gas phase, 298.15 K, ±2 kJ/mol)

**Bond dissociation enthalpy**

| substituent | molecule | product | bond dissociation enthalpy (kJ/mol) |
| --- | --- | --- | --- |
| dimethylamino | CN(C)c1cccs1 | CN(C)c1c[c]cs1 + [H] | 480 |
| methoxy | COc1cccs1 | COc1c[c]cs1 + [H] | 481 |
| amino | Nc1cccs1 | Nc1c[c]cs1 + [H] | 481 |
| hydroxy | Oc1cccs1 | Oc1c[c]cs1 + [H] | 481 |
| phenyl | c1ccc(-c2cccs2)cc1 | [c]1csc(-c2ccccc2)c1 + [H] | 481 |
| benzyl | c1ccc(Cc2cccs2)cc1 | [c]1csc(Cc2ccccc2)c1 + [H] | 482 |
| acetoxy | CC(=O)Oc1cccs1 | CC(=O)Oc1c[c]cs1 + [H] | 482 |
| methylthio | CSc1cccs1 | CSc1c[c]cs1 + [H] | 482 |
| tert-butyl | CC(C)(C)c1cccs1 | CC(C)(C)c1c[c]cs1 + [H] | 482 |
| cyclopropyl | c1csc(C2CC2)c1 | [c]1csc(C2CC2)c1 + [H] | 482 |
| ethyl | CCc1cccs1 | CCc1c[c]cs1 + [H] | 482 |
| aminomethyl | NCc1cccs1 | NCc1c[c]cs1 + [H] | 482 |
| methyl | Cc1cccs1 | Cc1c[c]cs1 + [H] | 482 |
| isopropyl | CC(C)c1cccs1 | CC(C)c1c[c]cs1 + [H] | 482 |
| mercapto | Sc1cccs1 | Sc1c[c]cs1 + [H] | 482 |
| acetamido | CC(=O)Nc1cccs1 | CC(=O)Nc1c[c]cs1 + [H] | 482 |
| bromo | Brc1cccs1 | Brc1c[c]cs1 + [H] | 483 |
| fluoro | Fc1cccs1 | Fc1c[c]cs1 + [H] | 483 |
| chloro | Clc1cccs1 | Clc1c[c]cs1 + [H] | 483 |
| hydroxymethyl | OCc1cccs1 | OCc1c[c]cs1 + [H] | 483 |
| H | c1ccsc1 | [c]1ccsc1 + [H] | 483 |
| vinyl | C=Cc1cccs1 | C=Cc1c[c]cs1 + [H] | 483 |
| carbamoyl | NC(=O)c1cccs1 | NC(=O)c1c[c]cs1 + [H] | 484 |
| acetyl | CC(=O)c1cccs1 | CC(=O)c1c[c]cs1 + [H] | 484 |
| ethynyl | C#Cc1cccs1 | C#Cc1c[c]cs1 + [H] | 484 |
| formyl | O=Cc1cccs1 | O=Cc1c[c]cs1 + [H] | 485 |
| carboxy | O=C(O)c1cccs1 | O=C(O)c1c[c]cs1 + [H] | 485 |
| methoxycarbonyl | COC(=O)c1cccs1 | COC(=O)c1c[c]cs1 + [H] | 485 |
| methylsulfonyl | CS(=O)(=O)c1cccs1 | CS(=O)(=O)c1c[c]cs1 + [H] | 485 |
| nitro | O=[N+]([O-])c1cccs1 | O=[N+]([O-])c1c[c]cs1 + [H] | 486 |
| trifluoromethyl | FC(F)(F)c1cccs1 | FC(F)(F)c1c[c]cs1 + [H] | 486 |
| cyano | N#Cc1cccs1 | N#Cc1c[c]cs1 + [H] | 487 |

| substituent | molecule | product | bond dissociation enthalpy (kJ/mol) |
| --- | --- | --- | --- |
| H | CC(Cl)CO | C[CH]Cl + [CH2]O | 362 |
| benzyl | OCC(Cl)CCc1ccccc1 | [CH2]O + Cl[CH]CCc1ccccc1 | 364 |
| amino | NCC(Cl)CO | NC[CH]Cl + [CH2]O | 365 |
| hydroxy | OCC(Cl)CO | [CH2]O + OC[CH]Cl | 365 |
| 4-fluorophenyl | OCC(Cl)Cc1ccc(F)cc1 | [CH2]O + Fc1ccc(C[CH]Cl)cc1 | 366 |
| propynyl | CC#CCC(Cl)CO | CC#CC[CH]Cl + [CH2]O | 366 |

**Deprotonation enthalpy**

| substituent | molecule | product | deprotonation enthalpy (kJ/mol) |
| --- | --- | --- | --- |
| nitro | O=C(NC[N+](=O)[O-])c1ccccc1 | O=C(N[CH-][N+](=O)[O-])c1ccccc1 | 1430 |
| formyl | O=CCNC(=O)c1ccccc1 | O=C[CH-]NC(=O)c1ccccc1 | 1452 |
| acetyl | CC(=O)CNC(=O)c1ccccc1 | CC(=O)[CH-]NC(=O)c1ccccc1 | 1463 |
| carboxy | O=C(O)CNC(=O)c1ccccc1 | O=C(O)[CH-]NC(=O)c1ccccc1 | 1479 |
| methoxycarbonyl | COC(=O)CNC(=O)c1ccccc1 | COC(=O)[CH-]NC(=O)c1ccccc1 | 1492 |
| cyano | N#CCNC(=O)c1ccccc1 | N#C[CH-]NC(=O)c1ccccc1 | 1500 |
| methylsulfonyl | CS(=O)(=O)CNC(=O)c1ccccc1 | CS(=O)(=O)[CH-]NC(=O)c1ccccc1 | 1501 |
| carbamoyl | NC(=O)CNC(=O)c1ccccc1 | NC(=O)[CH-]NC(=O)c1ccccc1 | 1503 |